Tautomers (calculated, gas phase, 298.15 K, ±1.4 kJ/mol):

tautomer A: tautomer B | ΔH (A to B) (kJ/mol) | ΔG (A to B) (kJ/mol) | B at equilibrium (%)
- Fc1c[nH]c(S)n1: Fc1cnc(S)[nH]1 | 19.3 | 19.2 | <1
- Fc1c[nH]c(S)n1: Fc1c[nH]c(=S)[nH]1 | -3.5 | 1.0 | 40